**Enthalpies of isomers, calculated (gas phase, 298.15 K)**

C10H12F3N3O (±0.7 kcal/mol):

isomer,ΔH relative to the lowest isomer listed (kcal/mol)
Cc1ncnc2c1NCCC[C@@H]2OC(F)(F)F,0.0
C[C@@H]1C[C@@H](C(F)(F)F)[C@H](Cc2cnncn2)O1,25.7

C11H13N3O (±0.2 kcal/mol):

isomer,ΔH relative to the lowest isomer listed (kcal/mol)
C(=C/N1C[C@@]23CC[C@@H]2C[C@@H]13)/c1cnno1,1.2
C(=C\N1C[C@@]23CC[C@@H]2C[C@@H]13)/c1cnno1,0.0
C(=C/N1C[C@@]23CC[C@H]2C[C@@H]13)/c1cnno1,42.1